## Computed bond lengths and angles (gas phase, atoms numbered as in the SMILES, hydrogens last)

### CC[C@H]1C[C@@H](CCOC=O)C[C@H](Br)[C@H]1B(O)O

bond,length (Å)
C1-C2,1.523
C2-C3,1.528
C3-C4,1.528
C4-C5,1.527
C5-C6,1.526
C6-C7,1.515
C7-O8,1.444
O8-C9,1.335
C9=O10,1.201
C5-C11,1.525
C11-C12,1.518
C12-Br13,1.982
C12-C14,1.526
C14-B15,1.587
B15-O16,1.366
B15-O17,1.370
C14-C3,1.543

angle,value (degrees)
C1-C2-C3,113.8
C2-C3-C4,112.3
C2-C3-C14,110.8
C4-C3-C14,111.5
C3-C4-C5,112.3
C4-C5-C6,112.6
C4-C5-C11,110.2
C6-C5-C11,109.2
C5-C6-C7,114.7
C6-C7-O8,111.6
C7-O8-C9,115.6
O8-C9-O10,126.0
C5-C11-C12,113.2
C11-C12-Br13,109.0

### CC[C@H]1C[C@@H](CCOC=O)C[C@H](Br)[C@@H]1B(O)O

bond,length (Å)
C1-C2,1.523
C2-C3,1.529
C3-C4,1.529
C4-C5,1.528
C5-C6,1.527
C6-C7,1.515
C7-O8,1.442
O8-C9,1.335
C9=O10,1.200
C5-C11,1.524
C11-C12,1.517
C12-Br13,1.988
C12-C14,1.526
C14-B15,1.589
B15-O16,1.363
B15-O17,1.361
C14-C3,1.540

angle,value (degrees)
C1-C2-C3,114.1
C2-C3-C4,111.6
C2-C3-C14,110.7
C4-C3-C14,110.2
C3-C4-C5,113.4
C4-C5-C6,112.4
C4-C5-C11,110.4
C6-C5-C11,109.6
C5-C6-C7,112.7
C6-C7-O8,110.9
C7-O8-C9,115.5
O8-C9-O10,126.0
C5-C11-C12,113.1
C11-C12-Br13,108.0

### CC[C@H]1C[C@H](CN)[C@H]1C(=O)Oc1ccnnn1

bond,length (Å)
C1-C2,1.522
C2-C3,1.519
C3-C4,1.549
C4-C5,1.547
C5-C6,1.515
C6-N7,1.458
C5-C8,1.537
C8-C9,1.490
C9=O10,1.197
C9-O11,1.379
O11-C12,1.367
C12:C13,1.383
C13:C14,1.377
C14:N15,1.339
N15:N16,1.315
N16:N17,1.327
C8-C3,1.563
N17:C12,1.323

angle,value (degrees)
C1-C2-C3,111.8
C2-C3-C4,114.0
C2-C3-C8,114.4
C4-C3-C8,87.6
C3-C4-C5,89.4
C4-C5-C6,118.2
C4-C5-C8,88.6
C6-C5-C8,117.7
C5-C6-N7,115.1
C5-C8-C9,117.9
C5-C8-C3,89.3
C9-C8-C3,116.3
C8-C9-O10,127.4
C8-C9-O11,109.4

### CC[C@H]1C[C@H](COc2ccccc2)[C@@H]2CC[C@H]2[C@H]1C(N)=O

bond,length (Å)
C1-C2,1.523
C2-C3,1.529
C3-C4,1.544
C4-C5,1.545
C5-C6,1.514
C6-O7,1.420
O7-C8,1.359
C8:C9,1.393
C9:C10,1.395
C10:C11,1.386
C11:C12,1.395
C12:C13,1.384
C5-C14,1.516
C14-C15,1.545
C15-C16,1.558
C16-C17,1.544
C17-C18,1.522
C18-C19,1.516
C19-N20,1.363
C19=O21,1.219
C18-C3,1.550
C13:C8,1.397
C17-C14,1.526

angle,value (degrees)
C1-C2-C3,114.0
C2-C3-C4,111.2
C2-C3-C18,111.0
C4-C3-C18,114.5
C3-C4-C5,116.3
C4-C5-C6,111.5
C4-C5-C14,104.9
C6-C5-C14,114.8
C5-C6-O7,107.8
C6-O7-C8,117.5
O7-C8-C9,124.5
O7-C8-C13,115.6
C9-C8-C13,119.9
C8-C9-C10,119.3